# Conformers, calculated (isolated molecules, atoms numbered as in the SMILES, hydrogens last, machine-learned potential, ±0.1 kcal/mol)

## CS[C@@H]1CC[C@@H](N)C[C@@H]1c1ccccc1

{"conformer": "1", "shape": "C1-S2-C3-C4 -143°; C5-C6-N7-H25 -62°; C8-C9-C10-C11 152°; S2 on C3 axial; N7 on C6 axial; C10 on C9 equatorial", "energy_above_the_lowest_kcal_per_mol": 0.00}
{"conformer": "2", "shape": "C1-S2-C3-C4 -143°; C5-C6-N7-H25 -179°; C8-C9-C10-C11 -31°; S2 on C3 axial; N7 on C6 axial; C10 on C9 equatorial", "energy_above_the_lowest_kcal_per_mol": 1.38}
{"conformer": "3", "shape": "C1-S2-C3-C4 -143°; C5-C6-N7-H25 57°; C8-C9-C10-C11 153°; S2 on C3 axial; N7 on C6 axial; C10 on C9 equatorial", "energy_above_the_lowest_kcal_per_mol": 1.46}
{"conformer": "4", "shape": "C1-S2-C3-C4 -78°; C5-C6-N7-H25 -61°; C8-C9-C10-C11 -30°; S2 on C3 axial; N7 on C6 axial; C10 on C9 equatorial", "energy_above_the_lowest_kcal_per_mol": 1.55}
{"conformer": "5", "shape": "C1-S2-C3-C4 -78°; C5-C6-N7-H25 179°; C8-C9-C10-C11 -29°; S2 on C3 axial; N7 on C6 axial; C10 on C9 equatorial", "energy_above_the_lowest_kcal_per_mol": 2.93}

## CS[C@@H]1CC[C@H](N)C[C@H]1c1ccccc1

{"conformer": "1", "shape": "C1-S2-C3-C4 -151°; C5-C6-N7-H25 179°; C8-C9-C10-C11 53°; S2 on C3 equatorial; N7 on C6 axial; C10 on C9 equatorial", "energy_above_the_lowest_kcal_per_mol": 0.00}
{"conformer": "2", "shape": "C1-S2-C3-C4 -152°; C5-C6-N7-H25 61°; C8-C9-C10-C11 56°; S2 on C3 equatorial; N7 on C6 axial; C10 on C9 equatorial", "energy_above_the_lowest_kcal_per_mol": 0.86}
{"conformer": "3", "shape": "C1-S2-C3-C4 -62°; C5-C6-N7-H25 179°; C8-C9-C10-C11 64°; S2 on C3 equatorial; N7 on C6 axial; C10 on C9 equatorial", "energy_above_the_lowest_kcal_per_mol": 0.96}
{"conformer": "4", "shape": "C1-S2-C3-C4 72°; C5-C6-N7-H25 -64°; C8-C9-C10-C11 -108°; S2 on C3 equatorial; N7 on C6 axial; C10 on C9 equatorial", "energy_above_the_lowest_kcal_per_mol": 1.92}

## CS[C@@H]1CC[C@@H](NC(C)=O)[C@@H](Cl)C1

{"conformer": "1", "shape": "C1-S2-C3-C4 -166°; C5-C6-N7-C8 -160°; C6-N7-C8-C9 -172°; S2 on C3 equatorial; N7 on C6 equatorial; Cl12 on C11 axial", "energy_above_the_lowest_kcal_per_mol": 0.00}
{"conformer": "2", "shape": "C1-S2-C3-C4 -165°; C5-C6-N7-C8 -82°; C6-N7-C8-C9 173°; S2 on C3 equatorial; N7 on C6 equatorial; Cl12 on C11 axial", "energy_above_the_lowest_kcal_per_mol": 0.13}
{"conformer": "3", "shape": "C1-S2-C3-C4 62°; C5-C6-N7-C8 -160°; C6-N7-C8-C9 -171°; S2 on C3 equatorial; N7 on C6 equatorial; Cl12 on C11 axial", "energy_above_the_lowest_kcal_per_mol": 0.60}
{"conformer": "4", "shape": "C1-S2-C3-C4 -71°; C5-C6-N7-C8 -145°; C6-N7-C8-C9 11°; S2 on C3 equatorial; N7 on C6 equatorial; Cl12 on C11 axial", "energy_above_the_lowest_kcal_per_mol": 4.26}
{"conformer": "5", "shape": "C1-S2-C3-C4 -173°; C5-C6-N7-C8 59°; C6-N7-C8-C9 169°; S2 on C3 axial; N7 on C6 axial; Cl12 on C11 equatorial", "energy_above_the_lowest_kcal_per_mol": 6.66}

## CS[C@@H]1CC[C@@H](NC(C)=O)[C@H](Cl)C1

{"conformer": "1", "shape": "C1-S2-C3-C4 -169°; C5-C6-N7-C8 -77°; C6-N7-C8-C9 -169°; S2 on C3 equatorial; N7 on C6 equatorial; Cl12 on C11 equatorial", "energy_above_the_lowest_kcal_per_mol": 0.00}
{"conformer": "2", "shape": "C1-S2-C3-C4 -71°; C5-C6-N7-C8 68°; C6-N7-C8-C9 171°; S2 on C3 equatorial; N7 on C6 equatorial; Cl12 on C11 equatorial", "energy_above_the_lowest_kcal_per_mol": 0.07}
{"conformer": "3", "shape": "C1-S2-C3-C4 -68°; C5-C6-N7-C8 -77°; C6-N7-C8-C9 -169°; S2 on C3 equatorial; N7 on C6 equatorial; Cl12 on C11 equatorial", "energy_above_the_lowest_kcal_per_mol": 0.08}
{"conformer": "4", "shape": "C1-S2-C3-C4 65°; C5-C6-N7-C8 68°; C6-N7-C8-C9 172°; S2 on C3 equatorial; N7 on C6 equatorial; Cl12 on C11 equatorial", "energy_above_the_lowest_kcal_per_mol": 0.61}
{"conformer": "5", "shape": "C1-S2-C3-C4 -170°; C5-C6-N7-C8 -134°; C6-N7-C8-C9 9°; S2 on C3 equatorial; N7 on C6 equatorial; Cl12 on C11 equatorial", "energy_above_the_lowest_kcal_per_mol": 2.90}

## CS[C@@H]1CC[C@H](NC(C)=O)[C@@H](Cl)C1

{"conformer": "1", "shape": "C1-S2-C3-C4 -164°; C5-C6-N7-C8 77°; C6-N7-C8-C9 172°; S2 on C3 axial; N7 on C6 equatorial; Cl12 on C11 equatorial", "energy_above_the_lowest_kcal_per_mol": 0.00}
{"conformer": "2", "shape": "C1-S2-C3-C4 -68°; C5-C6-N7-C8 78°; C6-N7-C8-C9 171°; S2 on C3 axial; N7 on C6 equatorial; Cl12 on C11 equatorial", "energy_above_the_lowest_kcal_per_mol": 0.16}
{"conformer": "3", "shape": "C1-S2-C3-C4 68°; C5-C6-N7-C8 161°; C6-N7-C8-C9 -175°; S2 on C3 equatorial; N7 on C6 axial; Cl12 on C11 axial", "energy_above_the_lowest_kcal_per_mol": 1.14}
{"conformer": "4", "shape": "C1-S2-C3-C4 -166°; C5-C6-N7-C8 -67°; C6-N7-C8-C9 -172°; S2 on C3 axial; N7 on C6 equatorial; Cl12 on C11 equatorial", "energy_above_the_lowest_kcal_per_mol": 1.31}
{"conformer": "5", "shape": "C1-S2-C3-C4 -67°; C5-C6-N7-C8 89°; C6-N7-C8-C9 -173°; S2 on C3 equatorial; N7 on C6 axial; Cl12 on C11 axial", "energy_above_the_lowest_kcal_per_mol": 1.83}

## CS[C@@H]1CC[C@H](NC(C)=O)[C@H](Cl)C1

{"conformer": "1", "shape": "C1-S2-C3-C4 -77°; C5-C6-N7-C8 84°; C6-N7-C8-C9 -174°; S2 on C3 axial; N7 on C6 equatorial; Cl12 on C11 axial", "energy_above_the_lowest_kcal_per_mol": 0.00}
{"conformer": "2", "shape": "C1-S2-C3-C4 -78°; C5-C6-N7-C8 159°; C6-N7-C8-C9 171°; S2 on C3 axial; N7 on C6 equatorial; Cl12 on C11 axial", "energy_above_the_lowest_kcal_per_mol": 0.02}
{"conformer": "3", "shape": "C1-S2-C3-C4 176°; C5-C6-N7-C8 84°; C6-N7-C8-C9 -175°; S2 on C3 axial; N7 on C6 equatorial; Cl12 on C11 axial", "energy_above_the_lowest_kcal_per_mol": 0.93}
{"conformer": "4", "shape": "C1-S2-C3-C4 174°; C5-C6-N7-C8 158°; C6-N7-C8-C9 171°; S2 on C3 axial; N7 on C6 equatorial; Cl12 on C11 axial", "energy_above_the_lowest_kcal_per_mol": 0.94}
{"conformer": "5", "shape": "C1-S2-C3-C4 -74°; C5-C6-N7-C8 156°; C6-N7-C8-C9 173°", "energy_above_the_lowest_kcal_per_mol": 3.45}